Calculated electron affinities of radicals (isolated molecules, 298.15 K, from a machine-learned potential, ±0.4 kcal/mol)

| radical | anion | electron affinity (kcal/mol) |
| --- | --- | --- |
| [CH2]S(=O)CC(=O)O | [CH2-]S(=O)CC(=O)O | 61.9 |
| CS(=O)[CH]C(=O)O | CS(=O)[CH-]C(=O)O | 65.4 |
| CS(=O)CC([O])=O | CS(=O)CC(=O)[O-] | 95.1 |
| C[Si](C)(C)[CH]C(=O)O | C[Si](C)(C)[CH-]C(=O)O | 52.1 |
| C[Si](C)(C)CC([O])=O | C[Si](C)(C)CC(=O)[O-] | 77.6 |
| N#C[CH]C(=O)O | N#C[CH-]C(=O)O | 67.8 |
| N#CCC([O])=O | N#CCC(=O)[O-] | 95.6 |
| N#Cc1ccc([CH]C(=O)O)cc1 | N#Cc1ccc([CH-]C(=O)O)cc1 | 62.5 |
| N#Cc1ccc(CC([O])=O)cc1 | N#Cc1ccc(CC(=O)[O-])cc1 | 91.1 |
| N[CH]C(=O)O | N[CH-]C(=O)O | 24.3 |
| [O]C(=O)CBr | O=C([O-])CBr | 89.2 |
| O=C(O)[CH]Br | O=C(O)[CH-]Br | 48.7 |
| [O]C(=O)CCl | O=C([O-])CCl | 88.6 |
| O=C(O)[CH]Cl | O=C(O)[CH-]Cl | 46.3 |
| [O]C(=O)COC(F)(F)F | O=C([O-])COC(F)(F)F | 93.5 |
| O=C(O)[CH]OC(F)(F)F | O=C(O)[CH-]OC(F)(F)F | 50.6 |